Computed isomers (isolated molecules, 298.15 K):

C15H21O2PS (±0.013 eV)

isomer: ΔH relative to the lowest isomer listed (eV)
CC(=O)[C@@H]1CSC[C@@H]1COc1cccc(P(C)C)c1: 0.028
CC(=O)[C@@H]1CSC[C@H]1COc1cccc(P(C)C)c1: 0.000

C10H18FN5O3 (±0.013 eV)

C[C@@](F)(CN(N)[C@H](O)CCO)Oc1nnccc1N: 0.223
C[C@@](F)(CN(N)[C@@H](O)CCO)Oc1nnccc1N: 0.000

C17H23NS (±0.04 eV)

C[C@@H]1CCc2cn(C#C[C@@H]3CCCCCS3)cc2C1: 2.406
CN(c1cccc2c1CC2)[C@@H]1CC[C@@H]2CSCC[C@H]21: 1.459
Sc1ccccc1/C=N/[C@@H]1CC[C@H]2CCCC[C@@H]2C1: 0.000